**Isomers (calculated, isolated molecules, 298.15 K, from a machine-learned potential, ±0.6 kcal/mol)**

C11H16N2OS

isomer: enthalpy above the lowest of these (kcal/mol)
CO[C@@H]1CCCC[C@H]1/C=C/c1nncs1: 8.7
CN(C)c1ccc(O[C@@H]2CSCN2)cc1: 0.0

C11H9N

N#CCC#CCc1ccccc1: 22.0
C=CC(=C)c1ccc(C#N)cc1: 2.7
C=C(C#N)/C=C/c1ccccc1: 0.0

C10H9ClN2O

N#CCC(=O)c1ccc(N)cc1CCl: 2.7
Cc1ccc(Cl)c2ncnc(CO)c12: 0.0

C19H18N2OS

C[C@@H](C/C=N/O)c1ccc2ccc(Sc3ccncc3)cc2c1: 0.1
C[C@@H](C/C=N\O)c1ccc2ccc(Sc3ccncc3)cc2c1: 0.0